# Bond lengths and angles, calculated (isolated molecules, atoms numbered as in the SMILES, hydrogens last)

## COC(=O)c1c2onnc2nc2cccc(OC)c12

{"bond": "C1-O2", "length_angstrom": 1.434}
{"bond": "O2-C3", "length_angstrom": 1.334}
{"bond": "C3=O4", "length_angstrom": 1.200}
{"bond": "C3-C5", "length_angstrom": 1.500}
{"bond": "C5:C6", "length_angstrom": 1.375}
{"bond": "C6:O7", "length_angstrom": 1.330}
{"bond": "O7:N8", "length_angstrom": 1.508}
{"bond": "N8:N9", "length_angstrom": 1.229}
{"bond": "N9:C10", "length_angstrom": 1.404}
{"bond": "C10:N11", "length_angstrom": 1.304}
{"bond": "N11:C12", "length_angstrom": 1.356}
{"bond": "C12:C13", "length_angstrom": 1.421}
{"bond": "C13:C14", "length_angstrom": 1.362}
{"bond": "C14:C15", "length_angstrom": 1.418}
{"bond": "C15:C16", "length_angstrom": 1.369}
{"bond": "C16-O17", "length_angstrom": 1.352}
{"bond": "O17-C18", "length_angstrom": 1.416}
{"bond": "C16:C19", "length_angstrom": 1.434}
{"bond": "C19:C5", "length_angstrom": 1.414}
{"bond": "C10:C6", "length_angstrom": 1.399}
{"bond": "C19:C12", "length_angstrom": 1.435}
{"bond": "C1-H20", "length_angstrom": 1.083}
{"bond": "C1-H21", "length_angstrom": 1.086}
{"bond": "C1-H22", "length_angstrom": 1.087}
{"bond": "C13-H23", "length_angstrom": 1.079}
{"bond": "C14-H24", "length_angstrom": 1.080}
{"bond": "C15-H25", "length_angstrom": 1.078}
{"bond": "C18-H26", "length_angstrom": 1.090}
{"bond": "C18-H27", "length_angstrom": 1.091}
{"bond": "C18-H28", "length_angstrom": 1.084}

{"angle": "C1-O2-C3", "value_degrees": 114.0}
{"angle": "O2-C3-O4", "value_degrees": 125.2}
{"angle": "O2-C3-C5", "value_degrees": 110.9}
{"angle": "O4-C3-C5", "value_degrees": 123.7}
{"angle": "C3-C5-C6", "value_degrees": 119.0}
{"angle": "C3-C5-C19", "value_degrees": 125.9}
{"angle": "C6-C5-C19", "value_degrees": 115.1}
{"angle": "C5-C6-O7", "value_degrees": 130.0}
{"angle": "C5-C6-C10", "value_degrees": 120.2}
{"angle": "O7-C6-C10", "value_degrees": 109.8}
{"angle": "C6-O7-N8", "value_degrees": 103.7}
{"angle": "O7-N8-N9", "value_degrees": 109.7}
{"angle": "N8-N9-C10", "value_degrees": 110.6}
{"angle": "N9-C10-N11", "value_degrees": 126.6}

## COC(=O)c1c[nH]c(CC(C)=O)n1

{"bond": "C1-O2", "length_angstrom": 1.430}
{"bond": "O2-C3", "length_angstrom": 1.337}
{"bond": "C3=O4", "length_angstrom": 1.210}
{"bond": "C3-C5", "length_angstrom": 1.468}
{"bond": "C5:C6", "length_angstrom": 1.371}
{"bond": "C6:N7", "length_angstrom": 1.364}
{"bond": "N7:C8", "length_angstrom": 1.363}
{"bond": "C8-C9", "length_angstrom": 1.490}
{"bond": "C9-C10", "length_angstrom": 1.514}
{"bond": "C10-C11", "length_angstrom": 1.502}
{"bond": "C10=O12", "length_angstrom": 1.214}
{"bond": "C8:N13", "length_angstrom": 1.311}
{"bond": "N13:C5", "length_angstrom": 1.377}
{"bond": "C1-H14", "length_angstrom": 1.087}
{"bond": "C1-H15", "length_angstrom": 1.087}
{"bond": "C1-H16", "length_angstrom": 1.084}
{"bond": "C6-H17", "length_angstrom": 1.074}
{"bond": "N7-H18", "length_angstrom": 1.007}
{"bond": "C9-H19", "length_angstrom": 1.089}
{"bond": "C9-H20", "length_angstrom": 1.096}
{"bond": "C11-H21", "length_angstrom": 1.091}
{"bond": "C11-H22", "length_angstrom": 1.090}
{"bond": "C11-H23", "length_angstrom": 1.085}

{"angle": "C1-O2-C3", "value_degrees": 114.0}
{"angle": "O2-C3-O4", "value_degrees": 123.8}
{"angle": "O2-C3-C5", "value_degrees": 112.8}
{"angle": "O4-C3-C5", "value_degrees": 123.4}
{"angle": "C3-C5-C6", "value_degrees": 124.4}
{"angle": "C3-C5-N13", "value_degrees": 125.0}
{"angle": "C6-C5-N13", "value_degrees": 110.6}
{"angle": "C5-C6-N7", "value_degrees": 105.2}
{"angle": "C6-N7-C8", "value_degrees": 107.5}
{"angle": "N7-C8-C9", "value_degrees": 124.1}
{"angle": "N7-C8-N13", "value_degrees": 111.8}
{"angle": "C9-C8-N13", "value_degrees": 124.1}
{"angle": "C8-C9-C10", "value_degrees": 116.3}
{"angle": "C9-C10-C11", "value_degrees": 115.8}